## Calculated electron affinities of radicals (gas phase, 298.15 K, machine-learned potential, ±1.9 kJ/mol)

{"radical": "N#C[CH]OS(=O)(=O)O", "anion": "N#C[CH-]OS(=O)(=O)O", "electron_affinity_kj_per_mol": 257}
{"radical": "[O]S(=O)(=O)OCC1CC1", "anion": "O=S(=O)([O-])OCC1CC1", "electron_affinity_kj_per_mol": 457}
{"radical": "NCOS([O])(=O)=O", "anion": "NCOS(=O)(=O)[O-]", "electron_affinity_kj_per_mol": 458}
{"radical": "[O]S(=O)(=O)OCC1CO1", "anion": "O=S(=O)([O-])OCC1CO1", "electron_affinity_kj_per_mol": 480}
{"radical": "[O]S(=O)(=O)OCCCl", "anion": "O=S(=O)([O-])OCCCl", "electron_affinity_kj_per_mol": 489}
{"radical": "[O]S(=O)(=O)OCCO", "anion": "O=S(=O)([O-])OCCO", "electron_affinity_kj_per_mol": 493}
{"radical": "[O]S(=O)(=O)OCBr", "anion": "O=S(=O)([O-])OCBr", "electron_affinity_kj_per_mol": 501}
{"radical": "[O]S(=O)(=O)OCC=O", "anion": "O=CCOS(=O)(=O)[O-]", "electron_affinity_kj_per_mol": 502}
{"radical": "N#CCOS([O])(=O)=O", "anion": "N#CCOS(=O)(=O)[O-]", "electron_affinity_kj_per_mol": 521}